## Deprotonation enthalpies, computed (isolated molecules, 298.15 K, ±2 kJ/mol)

### CS(=O)(=O)CCCCS

{"ion_formed": "CS(=O)(=O)CCCC[S-]", "atom": "S", "deprotonation_enthalpy_kj_per_mol": 1421.1}
{"ion_formed": "CS(=O)(=O)[CH-]CCCS", "atom": "C", "deprotonation_enthalpy_kj_per_mol": 1514.4}
{"ion_formed": "[CH2-]S(=O)(=O)CCCCS", "atom": "C", "deprotonation_enthalpy_kj_per_mol": 1516.7}

### CSCCCC(C)=O

{"ion_formed": "CSCC[CH-]C(C)=O", "atom": "C", "deprotonation_enthalpy_kj_per_mol": 1514.5}
{"ion_formed": "[CH2-]C(=O)CCCSC", "atom": "C", "deprotonation_enthalpy_kj_per_mol": 1519.7}

### CC(CN(C)C)OC(=O)CC=O

{"ion_formed": "CC(CN(C)C)OC(=O)[CH-]C=O", "atom": "C", "deprotonation_enthalpy_kj_per_mol": 1414.9}

### CC(C)(C)CC(N)c1ccc([N+](=O)[O-])cc1

{"ion_formed": "CC(C)(C)CC([NH-])c1ccc([N+](=O)[O-])cc1", "atom": "N", "deprotonation_enthalpy_kj_per_mol": 1563.3}